Tautomeric equilibria, computed (isolated molecules, 298.15 K, machine-learned potential, ±0.02 eV):

tautomer A: tautomer B | ΔH (A to B) (eV) | ΔG (A to B) (eV)
CCC(=O)Nc1cccc(OC)c1: CCC(O)=Nc1cccc(OC)c1 | 0.488 | 0.506
CCC(=O)Nc1cccc(OC)c1: CC=C(O)Nc1cccc(OC)c1 | 1.036 | 1.044
CCC(=O)Nc1cccc(S)c1: CC=C(O)N=C1C=CC=C(S)C1 | 1.957 | 1.963
CCC(=O)Nc1cccc(S)c1: CC=C(O)Nc1cccc(S)c1 | 1.021 | 1.025
CCC(=O)Nc1cccc(S)c1: CCC(=O)N=C1C=CCC(=S)C1 | 1.437 | 1.441
CCC(=O)Nc1cccc(S)c1: CC=C(O)N=C1C=CCC(S)=C1 | 1.879 | 1.901
CCC(=O)Nc1cccc(SC)c1: CC=C(O)Nc1cccc(SC)c1 | 1.028 | 1.036
CCC(=O)Nc1cccc(SC)c1: CCC(O)=Nc1cccc(SC)c1 | 0.488 | 0.505
CCC(=O)Nc1cccc([N+](=O)[O-])c1: CC=C(O)Nc1cccc([N+](=O)[O-])c1 | 1.045 | 1.032
CCC(=O)Nc1cccc([N+](=O)[O-])c1: CCC(O)=Nc1cccc([N+](=O)[O-])c1 | 0.448 | 0.468
CCCC(=O)Nc1cccc(-c2ccccc2)c1: CCCC(O)=Nc1cccc(-c2ccccc2)c1 | 0.483 | 0.483
CCCC(=O)Nc1cccc(-c2ccccc2)c1: CCC=C(O)Nc1cccc(-c2ccccc2)c1 | 1.055 | 1.051
CCCC(=O)Nc1cccc(Br)c1: CCC=C(O)Nc1cccc(Br)c1 | 1.063 | 1.039
CCCC(=O)Nc1cccc(Br)c1: CCCC(O)=Nc1cccc(Br)c1 | 0.478 | 0.475
CCCC(=O)Nc1cccc(C#N)c1: CCC=C(O)Nc1cccc(C#N)c1 | 1.030 | 1.027
CCCC(=O)Nc1cccc(C#N)c1: CCCC(O)=Nc1cccc(C#N)c1 | 0.494 | 0.490
CCCC(=O)Nc1cccc(C(=O)O)c1: CCC=C(O)Nc1cccc(C(=O)O)c1 | 1.051 | 1.046
CCCC(=O)Nc1cccc(C(=O)O)c1: CCCC(O)=Nc1cccc(C(=O)O)c1 | 0.460 | 0.469